Computed bond dissociation enthalpy by substituent (isolated molecules, 298.15 K, ±0.5 kcal/mol):

| substituent | molecule | product | bond dissociation enthalpy (kcal/mol) |
| --- | --- | --- | --- |
| acetamido | C=CC(NC(C)=O)OC#N | [CH]=CC(NC(C)=O)OC#N + [H] | 111.4 |
| trimethylsilyl | C=CC(OC#N)[Si](C)(C)C | [CH]=CC(OC#N)[Si](C)(C)C + [H] | 111.8 |
| cyclopropyl | C=CC(OC#N)C1CC1 | [CH]=CC(OC#N)C1CC1 + [H] | 111.8 |
| ethynyl | C#CC(C=C)OC#N | [CH]=CC(C#C)OC#N + [H] | 111.8 |
| dihydroxyboryl | C=CC(OC#N)B(O)O | [CH]=CC(OC#N)B(O)O + [H] | 111.9 |
| allyl | C=CCC(C=C)OC#N | [CH]=CC(CC=C)OC#N + [H] | 112.0 |
| chloromethyl | C=CC(CCl)OC#N | [CH]=CC(CCl)OC#N + [H] | 112.0 |
| H | C=CCOC#N | [CH]=CCOC#N + [H] | 112.0 |
| bromo | C=CC(Br)OC#N | [CH]=CC(Br)OC#N + [H] | 112.0 |
| isopropenyl | C=CC(OC#N)C(=C)C | [CH]=CC(OC#N)C(=C)C + [H] | 112.1 |
| propargyl | C#CCC(C=C)OC#N | [CH]=CC(CC#C)OC#N + [H] | 112.1 |
| trifluoromethoxy | C=CC(OC#N)OC(F)(F)F | [CH]=CC(OC#N)OC(F)(F)F + [H] | 112.2 |
| phenyl | C=CC(OC#N)c1ccccc1 | [CH]=CC(OC#N)c1ccccc1 + [H] | 112.2 |
| 2-hydroxyethyl | C=CC(CCO)OC#N | [CH]=CC(CCO)OC#N + [H] | 112.2 |
| methoxycarbonyl | C=CC(OC#N)C(=O)OC | [CH]=CC(OC#N)C(=O)OC + [H] | 112.2 |
| propynyl | C=CC(C#CC)OC#N | [CH]=CC(C#CC)OC#N + [H] | 112.2 |
| 4-chlorophenyl | C=CC(OC#N)c1ccc(Cl)cc1 | [CH]=CC(OC#N)c1ccc(Cl)cc1 + [H] | 112.3 |
| nitro | C=CC(OC#N)[N+](=O)[O-] | [CH]=CC(OC#N)[N+](=O)[O-] + [H] | 112.3 |
| 4-cyanophenyl | C=CC(OC#N)c1ccc(C#N)cc1 | [CH]=CC(OC#N)c1ccc(C#N)cc1 + [H] | 112.5 |
| cyano | C=CC(C#N)OC#N | [CH]=CC(C#N)OC#N + [H] | 112.6 |

| substituent | molecule | product | bond dissociation enthalpy (kcal/mol) |
| --- | --- | --- | --- |
| hydroxy | OCc1cc(O)[nH]n1 | OCC1=N[N]C(O)=C1 + [H] | 94.4 |
| phenyl | OCc1cc(-c2ccccc2)[nH]n1 | OCC1=N[N]C(c2ccccc2)=C1 + [H] | 99.4 |
| ethyl | CCc1cc(CO)n[nH]1 | CCC1=CC(CO)=N[N]1 + [H] | 103.5 |
| ethynyl | C#Cc1cc(CO)n[nH]1 | C#CC1=CC(CO)=N[N]1 + [H] | 103.6 |
| isopropyl | CC(C)c1cc(CO)n[nH]1 | CC(C)C1=CC(CO)=N[N]1 + [H] | 103.6 |
| cyano | N#Cc1cc(CO)n[nH]1 | N#CC1=CC(CO)=N[N]1 + [H] | 105.7 |
| H | OCc1cc[nH]n1 | OCC1=N[N]C=C1 + [H] | 106.8 |
| trifluoromethyl | OCc1cc(C(F)(F)F)[nH]n1 | OCC1=N[N]C(C(F)(F)F)=C1 + [H] | 107.1 |
| formyl | O=Cc1cc(CO)n[nH]1 | O=CC1=CC(CO)=N[N]1 + [H] | 108.5 |

| substituent | molecule | product | bond dissociation enthalpy (kcal/mol) |
| --- | --- | --- | --- |
| dimethylamino | CN(C)c1ccc(Cl)o1 | CN(C)c1c[c]c(Cl)o1 + [H] | 120.7 |
| amino | Nc1ccc(Cl)o1 | Nc1c[c]c(Cl)o1 + [H] | 120.8 |
| methoxy | COc1ccc(Cl)o1 | COc1c[c]c(Cl)o1 + [H] | 120.8 |
| methylthio | CSc1ccc(Cl)o1 | CSc1c[c]c(Cl)o1 + [H] | 120.9 |
| cyclopropyl | Clc1ccc(C2CC2)o1 | Clc1[c]cc(C2CC2)o1 + [H] | 121.0 |
| aminomethyl | NCc1ccc(Cl)o1 | NCc1c[c]c(Cl)o1 + [H] | 121.0 |
| ethyl | CCc1ccc(Cl)o1 | CCc1c[c]c(Cl)o1 + [H] | 121.0 |
| benzyl | Clc1ccc(Cc2ccccc2)o1 | Clc1[c]cc(Cc2ccccc2)o1 + [H] | 121.0 |
| acetoxy | CC(=O)Oc1ccc(Cl)o1 | CC(=O)Oc1c[c]c(Cl)o1 + [H] | 121.1 |
| hydroxymethyl | OCc1ccc(Cl)o1 | OCc1c[c]c(Cl)o1 + [H] | 121.2 |
| bromo | Clc1ccc(Br)o1 | Clc1[c]cc(Br)o1 + [H] | 121.2 |
| vinyl | C=Cc1ccc(Cl)o1 | C=Cc1c[c]c(Cl)o1 + [H] | 121.2 |
| phenyl | Clc1ccc(-c2ccccc2)o1 | Clc1[c]cc(-c2ccccc2)o1 + [H] | 121.2 |
| H | 2-chlorofuran (Clc1ccco1) | Clc1[c]cco1 + [H] | 121.3 |
| fluoro | Fc1ccc(Cl)o1 | Fc1c[c]c(Cl)o1 + [H] | 121.3 |
| carbamoyl | NC(=O)c1ccc(Cl)o1 | NC(=O)c1c[c]c(Cl)o1 + [H] | 121.5 |
| methoxycarbonyl | COC(=O)c1ccc(Cl)o1 | COC(=O)c1c[c]c(Cl)o1 + [H] | 121.6 |
| methylsulfonyl | CS(=O)(=O)c1ccc(Cl)o1 | CS(=O)(=O)c1c[c]c(Cl)o1 + [H] | 121.6 |
| carboxy | O=C(O)c1ccc(Cl)o1 | O=C(O)c1c[c]c(Cl)o1 + [H] | 121.6 |
| trifluoromethyl | FC(F)(F)c1ccc(Cl)o1 | FC(F)(F)c1c[c]c(Cl)o1 + [H] | 121.9 |